**Calculated tautomeric equilibria (gas phase, 298.15 K, ±0.5 kcal/mol)**

tautomer A          tautomer B          ΔH (A to B) (kcal/mol)  ΔG (A to B) (kcal/mol)  B at equilibrium (%)
C=C(O)OCCl          CC(=O)OCCl          -24.1                   -25.1                   >99
CCc1cc(=N)o[nH]1    CCc1cc(N)on1        -16.7                   -17.1                   >99
CCC1=NOC(=N)C1      CCc1cc(N)on1        -8.1                    -8.3                    >99
CC(C)C=C(O)CC=CC#N  CC(C)CC(=O)C=CCC#N  -10.7                   -11.1                   >99
CC(C)CC(=O)CC=CC#N  CC(C)CC(=O)C=CCC#N  0.6                     0.6                     28
CC(C)CC(O)=CC=CC#N  CC(C)CC(=O)C=CCC#N  -3.9                    -4.1                    >99
CC(C)C=C(O)C=CCC#N  CC(C)CC(=O)C=CCC#N  -9.4                    -9.3                    >99